## Effects of one substituent, calculated (isolated molecules, 298.15 K, from a machine-learned potential, ±2 kJ/mol)

### Bond dissociation enthalpy

| substituent | molecule | product | bond dissociation enthalpy (kJ/mol) |
| --- | --- | --- | --- |
| vinyl | C=CCC(=O)Nc1cccc(C)c1 | C=C[CH]C(=O)Nc1cccc(C)c1 + [H] | 345 |
| hydroxy | Cc1cccc(NC(=O)CO)c1 | Cc1cccc(NC(=O)[CH]O)c1 + [H] | 352 |
| ethynyl | C#CCC(=O)Nc1cccc(C)c1 | C#C[CH]C(=O)Nc1cccc(C)c1 + [H] | 361 |
| mercapto | Cc1cccc(NC(=O)CS)c1 | Cc1cccc(NC(=O)[CH]S)c1 + [H] | 367 |
| formyl | Cc1cccc(NC(=O)CC=O)c1 | Cc1cccc(NC(=O)[CH]C=O)c1 + [H] | 374 |
| dimethylamino | Cc1cccc(NC(=O)CN(C)C)c1 | Cc1cccc(NC(=O)[CH]N(C)C)c1 + [H] | 376 |
| acetyl | CC(=O)CC(=O)Nc1cccc(C)c1 | CC(=O)[CH]C(=O)Nc1cccc(C)c1 + [H] | 378 |
| cyclopropyl | Cc1cccc(NC(=O)CC2CC2)c1 | Cc1cccc(NC(=O)[CH]C2CC2)c1 + [H] | 382 |
| methoxycarbonyl | COC(=O)CC(=O)Nc1cccc(C)c1 | COC(=O)[CH]C(=O)Nc1cccc(C)c1 + [H] | 385 |
| carboxy | Cc1cccc(NC(=O)CC(=O)O)c1 | Cc1cccc(NC(=O)[CH]C(=O)O)c1 + [H] | 385 |
| carbamoyl | Cc1cccc(NC(=O)CC(N)=O)c1 | Cc1cccc(NC(=O)[CH]C(N)=O)c1 + [H] | 389 |
| ethyl | CCCC(=O)Nc1cccc(C)c1 | CC[CH]C(=O)Nc1cccc(C)c1 + [H] | 393 |
| bromo | Cc1cccc(NC(=O)CBr)c1 | Cc1cccc(NC(=O)[CH]Br)c1 + [H] | 393 |
| isopropyl | Cc1cccc(NC(=O)CC(C)C)c1 | Cc1cccc(NC(=O)[CH]C(C)C)c1 + [H] | 394 |
| tert-butyl | Cc1cccc(NC(=O)CC(C)(C)C)c1 | Cc1cccc(NC(=O)[CH]C(C)(C)C)c1 + [H] | 396 |
| nitro | Cc1cccc(NC(=O)C[N+](=O)[O-])c1 | Cc1cccc(NC(=O)[CH][N+](=O)[O-])c1 + [H] | 398 |
| fluoro | Cc1cccc(NC(=O)CF)c1 | Cc1cccc(NC(=O)[CH]F)c1 + [H] | 399 |
| benzyl | Cc1cccc(NC(=O)CCc2ccccc2)c1 | Cc1cccc(NC(=O)[CH]Cc2ccccc2)c1 + [H] | 399 |
| hydroxymethyl | Cc1cccc(NC(=O)CCO)c1 | Cc1cccc(NC(=O)[CH]CO)c1 + [H] | 400 |
| methylsulfonyl | Cc1cccc(NC(=O)CS(C)(=O)=O)c1 | Cc1cccc(NC(=O)[CH]S(C)(=O)=O)c1 + [H] | 416 |

| substituent | molecule | product | bond dissociation enthalpy (kJ/mol) |
| --- | --- | --- | --- |
| tert-butyl | CC(=O)CNC(=O)NC(C)(C)C | CC(=O)C[NH] + CC(C)(C)N[C]=O | 392 |
| aminomethyl | CC(=O)CNC(=O)NCN | CC(=O)C[NH] + NCN[C]=O | 394 |
| methoxymethyl | COCNC(=O)NCC(C)=O | COCN[C]=O + CC(=O)C[NH] | 397 |
| 2-hydroxyethyl | CC(=O)CNC(=O)NCCO | CC(=O)C[NH] + O=[C]NCCO | 399 |
| H | CC(=O)CNC(N)=O | CC(=O)C[NH] + N[C]=O | 400 |
| carboxymethyl | CC(=O)CNC(=O)NCC(=O)O | CC(=O)C[NH] + O=[C]NCC(=O)O | 402 |
| hydroxymethyl | CC(=O)CNC(=O)NCO | CC(=O)C[NH] + O=[C]NCO | 409 |
| formyl | CC(=O)CNC(=O)NC=O | CC(=O)C[NH] + O=[C]NC=O | 418 |

### Deprotonation enthalpy

| substituent | molecule | product | deprotonation enthalpy (kJ/mol) |
| --- | --- | --- | --- |
| acetyl | CC(=O)C(C#N)CCN | CC(=O)[C-](C#N)CCN | 1411 |
| ethynyl | C#CC(C#N)CCN | C#C[C-](C#N)CCN | 1459 |
| vinyl | C=CC(C#N)CCN | C=C[C-](C#N)CCN | 1474 |
| 2-hydroxyethyl | N#CC(CCN)CCO | N#C[C-](CCN)CCO | 1530 |
| H | N#CCCCN | N#C[CH-]CCN | 1555 |
| methyl | CC(C#N)CCN | C[C-](C#N)CCN | 1558 |
| amino | N#CC(N)CCN | N#C[C-](N)CCN | 1566 |
| hydroxy | N#CC(O)CCN | N#C[C-](O)CCN | 1573 |